Isomers, calculated (gas phase, 298.15 K, ±2 kJ/mol):

**C4H12BNO3Si**

isomer,ΔH relative to the lowest isomer listed (kJ/mol)
CO/C(CB(O)O)=N\C[SiH3],84
CN(CB(O)O)C(=O)C[SiH3],7
CN(C[SiH3])C(=O)CB(O)O,0

**C7H9F3N2O2**

isomer,ΔH relative to the lowest isomer listed (kJ/mol)
C#CCCNC(=O)[C@@H](N)OC(F)(F)F,276
CO/C(COC(F)(F)F)=N/CCC#N,248
C[C@@H](O)c1nc(COC(F)(F)F)c[nH]1,146
CN(C)[C@@H]1C(=O)NC(=O)[C@H]1C(F)(F)F,111
NC(=O)[C@@H]1CCN(C(F)(F)F)C(=O)C1,61
NC(=O)N1CC[C@@H](C(F)(F)F)CC1=O,0